**Bond dissociation enthalpy by substituent (calculated, isolated molecules, 298.15 K, ±0.03 eV)**

substituent	molecule	product	bond dissociation enthalpy (eV)
4-nitrophenyl	O=[N+]([O-])c1ccc(COC(=S)CBr)cc1	O=[N+]([O-])c1ccc(CO[C]=S)cc1 + [CH2]Br	3.788
hydroxymethyl	OCCOC(=S)CBr	OCCO[C]=S + [CH2]Br	3.775
H	COC(=S)CBr	CO[C]=S + [CH2]Br	3.763
4-cyanophenyl	N#Cc1ccc(COC(=S)CBr)cc1	N#Cc1ccc(CO[C]=S)cc1 + [CH2]Br	3.782
methyl	CCOC(=S)CBr	CCO[C]=S + [CH2]Br	3.748